Calculated conformers (isolated molecules, atoms numbered as in the SMILES, hydrogens last, from a machine-learned potential, ±0.004 eV)

CC(=O)C(=O)CC(N)=O:

| conformer | shape | ΔE (eV) |
| --- | --- | --- |
| 1 | C1-C2-C4-O5 -28°; C2-C4-C6-C7 -59°; C4-C6-C7-N8 164°; C6-C7-N8-H15 -13° | 0.000 |
| 2 | C1-C2-C4-O5 -32°; C2-C4-C6-C7 -63°; C4-C6-C7-N8 176°; C6-C7-N8-H15 -177° | 0.000 |
| 3 | C1-C2-C4-O5 -2°; C2-C4-C6-C7 -162°; C4-C6-C7-N8 -28°; C6-C7-N8-H15 176°; hydrogen bond N8-H···O5 2.00 Å | 0.014 |

CC(=O)CC(=O)Br:

| conformer | shape | ΔE (eV) |
| --- | --- | --- |
| 1 | C1-C2-C4-C5 68°; C2-C4-C5-O6 0° | 0.000 |
| 2 | C1-C2-C4-C5 -164°; C2-C4-C5-O6 -103° | 0.011 |

CC(=O)CC(=O)C1CC1:

| conformer | shape | ΔE (eV) |
| --- | --- | --- |
| 1 | C1-C2-C4-C5 84°; C2-C4-C5-O6 -105°; C4-C5-C7-C8 146° | 0.000 |
| 2 | C1-C2-C4-C5 74°; C2-C4-C5-O6 -5°; C4-C5-C7-C8 -147° | 0.026 |
| 3 | C1-C2-C4-C5 139°; C2-C4-C5-O6 -111°; C4-C5-C7-C8 -151° | 0.054 |

CC(=O)CC(=O)CC(=O)B(O)O:

| conformer | shape | ΔE (eV) |
| --- | --- | --- |
| 1 | C1-C2-C4-C5 -180°; C2-C4-C5-O6 -112°; C4-C5-C7-C8 110°; C5-C7-C8-O9 -113°; C7-C8-B10-O11 164°; hydrogen bond O12-H···O6 1.89 Å | 0.000 |
| 2 | C1-C2-C4-C5 92°; C2-C4-C5-O6 -101°; C4-C5-C7-C8 108°; C5-C7-C8-O9 -116°; C7-C8-B10-O11 -14°; hydrogen bond O11-H···O6 1.89 Å | 0.023 |
| 3 | C1-C2-C4-C5 74°; C2-C4-C5-O6 -1°; C4-C5-C7-C8 -166°; C5-C7-C8-O9 -118°; C7-C8-B10-O11 -172° | 0.053 |
| 4 | C1-C2-C4-C5 -50°; C2-C4-C5-O6 118°; C4-C5-C7-C8 125°; C5-C7-C8-O9 -117°; C7-C8-B10-O11 161°; hydrogen bond O12-H···O6 1.84 Å | 0.060 |
| 5 | C1-C2-C4-C5 85°; C2-C4-C5-O6 -84°; C4-C5-C7-C8 -67°; C5-C7-C8-O9 -91°; C7-C8-B10-O11 9° | 0.306 |

CC(=O)CC(=O)CC(=O)CN:

| conformer | shape | ΔE (eV) |
| --- | --- | --- |
| 1 | C1-C2-C4-C5 -177°; C2-C4-C5-O6 -132°; C4-C5-C7-C8 18°; C5-C7-C8-O9 37°; C7-C8-C10-N11 -178° | 0.000 |
| 2 | C1-C2-C4-C5 156°; C2-C4-C5-O6 142°; C4-C5-C7-C8 -47°; C5-C7-C8-O9 33°; C7-C8-C10-N11 -175° | 0.001 |
| 3 | C1-C2-C4-C5 149°; C2-C4-C5-O6 -134°; C4-C5-C7-C8 35°; C5-C7-C8-O9 33°; C7-C8-C10-N11 28° | 0.021 |
| 4 | C1-C2-C4-C5 -100°; C2-C4-C5-O6 98°; C4-C5-C7-C8 -75°; C5-C7-C8-O9 9°; C7-C8-C10-N11 -178° | 0.030 |

CC(=O)CC(=O)CC(=O)Cc1ccccc1:

| conformer | shape | ΔE (eV) |
| --- | --- | --- |
| 1 | C1-C2-C4-C5 -162°; C2-C4-C5-O6 -109°; C4-C5-C7-C8 -29°; C5-C7-C8-O9 69°; C7-C8-C10-C11 174° | 0.000 |
| 2 | C1-C2-C4-C5 -104°; C2-C4-C5-O6 140°; C4-C5-C7-C8 78°; C5-C7-C8-O9 18°; C7-C8-C10-C11 -45° | 0.011 |
| 3 | C1-C2-C4-C5 -154°; C2-C4-C5-O6 -125°; C4-C5-C7-C8 42°; C5-C7-C8-O9 -85°; C7-C8-C10-C11 -83° | 0.019 |
| 4 | C1-C2-C4-C5 149°; C2-C4-C5-O6 146°; C4-C5-C7-C8 -46°; C5-C7-C8-O9 -12°; C7-C8-C10-C11 -86° | 0.020 |
| 5 | C1-C2-C4-C5 151°; C2-C4-C5-O6 151°; C4-C5-C7-C8 -46°; C5-C7-C8-O9 12°; C7-C8-C10-C11 -59° | 0.024 |